Reaction thermochemistry (calculated, gas phase, 298.15 K, ±0.7 kcal/mol)

| reaction | type | ΔH (kcal/mol) |
| --- | --- | --- |
| CCc1cc(CC)on1 + C (methane) ⇌ CC (ethane) + CCc1cc(C)on1 | exchange of groups with methane | 2.5 |
| CCc1cc(CC)on1 + O[N+](=O)[O-] (nitric acid) ⇌ CCc1noc(CC)c1[N+](=O)[O-] + O (water) | nitration of the aromatic ring with nitric acid | -27.3 |
| CCc1cc(CN)no1 + ClCl (chlorine) ⇌ NCc1cc(CCCl)on1 + Cl (hydrogen chloride) | chlorination of a saturated carbon | -27.8 |
| CCc1cc(CN)no1 + O[N+](=O)[O-] (nitric acid) ⇌ CCc1onc(CN)c1[N+](=O)[O-] + O (water) | nitration of the aromatic ring with nitric acid | -27.8 |